Electron affinities of radicals (calculated, isolated molecules, 298.15 K, ±0.5 kcal/mol):

radical	anion	electron affinity (kcal/mol)
Cc1ccc([N]C(=O)Nc2ccc(N)cc2)cc1	Cc1ccc([N-]C(=O)Nc2ccc(N)cc2)cc1	60.4
Cc1ccc(NC(=O)[N]c2ccc(N)cc2)cc1	Cc1ccc(NC(=O)[N-]c2ccc(N)cc2)cc1	56.3
Cc1ccc(NC(=O)Nc2ccc([NH])cc2)cc1	Cc1ccc(NC(=O)Nc2ccc([NH-])cc2)cc1	48.7
Cc1ccc([N]C(=O)Nc2ccccc2)cc1	Cc1ccc([N-]C(=O)Nc2ccccc2)cc1	63.1
Cc1ccc(NC(=O)[N]c2ccccc2)cc1	Cc1ccc(NC(=O)[N-]c2ccccc2)cc1	64.4
Cc1ccc([N]C(N)=O)cc1	Cc1ccc([N-]C(N)=O)cc1	56.5
Cc1ccc(NC([NH])=O)cc1	Cc1ccc(NC([NH-])=O)cc1	66.8
N#C[CH]NC(=O)NC1CO1	N#C[CH-]NC(=O)NC1CO1	47.9
N#CC[N]C(=O)NC1CO1	N#CC[N-]C(=O)NC1CO1	77.9
N#CCNC(=O)[N]C1CO1	N#CCNC(=O)[N-]C1CO1	74.5
N#C[CH]NC(=O)NCC#N	N#C[CH-]NC(=O)NCC#N	52.5
N#CC[N]C(=O)NCC#N	N#CC[N-]C(=O)NCC#N	83.5
N#C[CH]NC(=O)N[SiH3]	N#C[CH-]NC(=O)N[SiH3]	48.0
N#CC[N]C(=O)N[SiH3]	N#CC[N-]C(=O)N[SiH3]	80.8
N#CCNC(=O)[N][SiH3]	N#CCNC(=O)[N-][SiH3]	83.6
N#C[CH]NC(=O)Nc1ccc(F)cc1	N#C[CH-]NC(=O)Nc1ccc(F)cc1	51.9
N#CC[N]C(=O)Nc1ccc(F)cc1	N#CC[N-]C(=O)Nc1ccc(F)cc1	79.8
N#CCNC(=O)[N]c1ccc(F)cc1	N#CCNC(=O)[N-]c1ccc(F)cc1	69.5
N#C[N]C(=O)NC(F)F	N#C[N-]C(=O)NC(F)F	97.6
N#CNC(=O)[N]C(F)F	N#CNC(=O)[N-]C(F)F	101.9
N#C[N]C(=O)NO	N#C[N-]C(=O)NO	92.9
N#CNC(=O)[N]O	N#CNC(=O)[N-]O	67.6
N#CNC(=O)N[O]	N#CNC(=O)N[O-]	56.8
N#C[N]C(=O)NS	N#C[N-]C(=O)NS	91.2
N#CNC(=O)[N]S	N#CNC(=O)[N-]S	68.4
N#CNC(=O)N[S]	N#CNC(=O)N[S-]	67.1
N#C[N]C(N)=O	N#C[N-]C(N)=O	85.3
N#CNC([NH])=O	N#CNC([NH-])=O	83.3
N#Cc1ccc([N]C(N)=O)cc1	N#Cc1ccc([N-]C(N)=O)cc1	73.1
N#Cc1ccc(NC([NH])=O)cc1	N#Cc1ccc(NC([NH-])=O)cc1	79.8